# Computed geometry and vibrations (isolated molecules, Å, at the energy minimum)

## C1CC[C@H]2CCC(S[C@]34CSCC[C@H]3C4)CC[C@@H]2C1, C17H28S2

Harmonic vibrations (cm^-1): 23, 33, 57, 80, 102, 145, 151, 172, 184, 204, 240, 244, 279, 280, 300, 306, 328, 335, 354, 382, 407, 417, 446, 454, 496, 517, 523, 565, 580, 640, 669, 733, 754, 780, 798, 817, 825, 835, 846, 869, 872, 884, 900, 932, 937, 940, 955, 978, 984, 988, 999, 1017, 1050, 1054, 1064, 1073, 1080, 1083, 1094, 1115, 1115, 1130, 1131, 1138, 1165, 1169, 1190, 1196, 1208, 1217, 1242, 1246, 1261, 1275, 1280, 1287, 1288, 1299, 1310, 1327, 1333, 1334, 1340, 1346, 1368, 1373, 1376, 1380, 1384, 1387, 1392, 1394, 1404, 1408, 1409, 1475, 1485, 1487, 1488, 1490, 1491, 1493, 1495, 1500, 1503, 1504, 1506, 2974, 2985, 3006, 3008, 3011, 3015, 3016, 3020, 3024, 3028, 3029, 3041, 3052, 3053, 3057, 3061, 3063, 3065, 3072, 3072, 3077, 3078, 3088, 3107, 3110, 3146, 3159, 3241
Zero-point energy: 11.521 eV
Entropy at 298.15 K (vibrations below 60 cm^-1 counted as 60): 570.9 J/(mol K)
Rotational constants (GHz): 0.567, 0.167, 0.149

47
C1CC[C@H]2CCC(S[C@]34CSCC[C@H]3C4)CC[C@@H]2C1
H 0.178 3.456 -0.031
C 1.847 2.201 0.384
H 2.135 3.588 3.576
H 0.997 -2.744 -1.105
H -3.440 -1.708 -2.425
H 2.456 -0.968 -0.014
H -0.857 0.618 -1.100
H 2.308 1.650 2.482
C -0.844 -2.067 -0.182
H -3.439 -3.818 1.314
C 1.387 -0.821 -0.177
H -1.280 -4.150 0.141
C 2.748 1.727 1.498
H 1.019 -2.748 0.644
S 2.140 1.620 -1.274
H -0.198 1.037 -2.661
C -2.992 -2.990 0.762
H -1.093 -1.131 0.335
C 1.218 0.044 -1.420
C -3.655 -2.845 -0.603
H -0.016 -1.520 -3.085
H -3.578 -3.795 -1.142
H -1.368 -3.012 -2.012
H 1.759 -0.437 -2.243
C -0.815 -1.017 -2.534
H -3.175 -2.084 1.347
S 0.106 3.201 2.372
H 3.471 0.967 1.248
H 2.086 5.045 0.901
H 3.804 3.191 0.243
H -0.276 1.850 0.520
C -1.483 -2.013 -1.574
C 0.434 2.662 0.671
C 2.550 4.361 1.616
H 1.014 -0.278 0.696
C 1.613 4.137 2.792
C -0.221 0.249 -1.908
H -4.719 -2.634 -0.487
C 2.948 3.092 0.898
C -1.486 -3.192 0.629
H -3.140 -0.780 -0.964
H -1.554 -0.727 -3.284
C -2.983 -1.757 -1.435
H 3.445 4.860 1.993
H 1.293 5.091 3.204
C 0.682 -2.176 -0.224
H -1.027 -3.235 1.619

## C1CC[C@H]2CC[C@H](SCC3CCCC3)[C@H]2CC1, C16H28S

Harmonic vibrations (cm^-1): 14, 20, 29, 62, 65, 94, 139, 165, 185, 199, 208, 239, 261, 303, 322, 339, 369, 388, 409, 442, 499, 518, 526, 571, 632, 649, 722, 777, 803, 818, 823, 829, 844, 852, 857, 867, 901, 907, 910, 924, 951, 965, 971, 986, 990, 1016, 1026, 1035, 1036, 1056, 1070, 1082, 1087, 1100, 1122, 1127, 1140, 1147, 1172, 1187, 1196, 1224, 1229, 1233, 1238, 1238, 1253, 1254, 1271, 1292, 1302, 1307, 1313, 1319, 1320, 1324, 1340, 1345, 1348, 1355, 1358, 1366, 1374, 1386, 1390, 1394, 1398, 1402, 1404, 1482, 1486, 1488, 1489, 1490, 1493, 1500, 1500, 1503, 1504, 1508, 1527, 3001, 3007, 3010, 3012, 3014, 3015, 3016, 3021, 3028, 3030, 3042, 3043, 3044, 3054, 3055, 3059, 3060, 3063, 3065, 3067, 3068, 3084, 3087, 3091, 3097, 3102, 3106, 3118
Zero-point energy: 11.304 eV
Entropy at 298.15 K (vibrations below 60 cm^-1 counted as 60): 555.8 J/(mol K)
Rotational constants (GHz): 1.124, 0.168, 0.156

45
C1CC[C@H]2CC[C@H](SCC3CCCC3)[C@H]2CC1
S 0.743 -0.821 0.786
C -1.155 -1.817 4.926
H 2.440 0.170 -3.334
C -0.526 -1.431 1.923
C -0.365 2.403 -3.282
C 0.196 -1.060 4.899
H 0.779 2.819 -1.548
C 1.065 -1.803 3.872
H -1.372 3.366 -0.670
C -1.026 -2.932 3.872
C -0.000 2.106 -1.834
H -0.018 1.989 0.911
H 1.656 -1.084 -4.268
H 0.700 -1.330 -2.156
H 1.782 -1.152 3.374
H 1.584 0.769 -1.202
H -1.651 1.321 1.027
H 0.048 -0.026 4.591
H -1.312 -1.906 1.333
H -1.968 -3.154 3.370
H 0.669 -1.031 5.879
C 0.058 -2.438 2.909
C -1.186 2.313 -0.882
H -1.183 1.750 -3.602
H -0.682 -3.853 4.345
H 1.705 2.681 -3.813
C 1.478 -0.134 -3.759
H 0.585 2.943 -5.131
C 0.537 0.678 -1.508
H -1.374 -2.226 5.910
H 1.625 -2.600 4.365
H -0.766 3.420 -3.308
H -0.966 -0.585 2.455
H -1.118 -0.393 -0.625
C -0.277 0.217 -0.279
C -0.816 1.497 0.350
H 0.503 -3.259 2.344
C 1.035 0.885 -4.801
C 0.791 2.295 -4.277
H -2.094 1.903 -1.335
C 0.486 -0.364 -2.621
H -0.531 -0.434 -3.021
H -1.975 -1.144 4.676
H 1.787 0.926 -5.592
H 0.113 0.527 -5.271